Distorted molecules, calculated positions (Å) and forces (eV/Å, ±0.009). Atoms in the order of the SMILES, hydrogens last

## C=C(C)COC(=O)CCO

Energy above the relaxed shape: 0.40 eV

atom x y z Fx Fy Fz
C1 -0.11 1.63 -3.13 -0.16 1.91 0.09
C2 -0.39 0.57 -2.39 -0.14 -0.32 0.98
C3 -0.37 -0.84 -2.90 1.04 0.38 0.73
C4 -0.78 0.76 -0.93 2.37 1.27 -1.12
O5 0.22 0.02 -0.15 -1.16 0.53 0.16
C6 -0.04 0.05 1.17 0.98 -0.72 1.30
O7 -0.95 0.65 1.70 0.45 -0.29 -0.69
C8 1.02 -0.81 1.96 -2.57 0.39 -0.47
C9 0.88 -0.55 3.45 -0.16 1.31 -1.24
O10 -0.36 -0.92 3.94 0.98 -1.91 1.58
H11 -0.15 2.68 -2.69 0.12 -1.58 -0.63
H12 0.11 1.56 -4.19 0.04 -0.05 0.22
H13 -1.32 -1.31 -2.78 -0.58 -0.35 -0.03
H14 -0.07 -0.83 -3.93 -0.05 -0.14 -0.60
H15 0.38 -1.45 -2.36 -0.46 0.35 -0.16
H16 -0.76 1.83 -0.65 0.19 -0.71 -0.14
H17 -1.74 0.41 -0.75 -1.72 -1.01 0.58
H18 1.97 -0.53 1.58 1.09 0.01 -0.35
H19 0.76 -1.85 1.73 0.38 0.36 0.06
H20 1.08 0.53 3.63 0.03 -0.26 0.08
H21 1.60 -1.11 3.96 1.08 -0.74 0.84
H22 -0.99 -0.39 3.55 -1.78 1.57 -1.19

## CC(=O)C[C@@H]1C[C@H]1/C=C/Br

Energy above the relaxed shape: 8.79 eV

atom x y z Fx Fy Fz
C1 -3.28 0.11 0.18 -2.11 0.47 6.56
C2 -1.96 0.48 -0.03 6.51 1.22 -0.86
O3 -1.40 1.58 0.13 -1.87 -1.10 0.10
C4 -1.07 -0.66 -0.48 2.92 -0.32 4.69
C5 0.46 -0.52 -0.54 -11.15 13.46 -6.32
C6 1.40 -1.32 -0.53 11.18 -23.48 -19.36
C7 1.44 -0.66 0.46 2.04 12.79 15.09
C8 2.33 0.55 0.70 5.49 0.99 0.26
C9 2.24 1.92 0.38 0.93 -5.37 1.54
Br10 3.52 3.20 0.68 0.45 0.18 0.11
H11 -3.83 -0.16 -0.61 -1.86 -1.54 -3.12
H12 -3.39 -0.60 1.11 0.53 0.48 -2.21
H13 -3.77 0.94 0.66 -0.58 0.93 -0.24
H14 -1.47 -1.04 -1.32 -1.28 -1.77 -3.48
H15 -1.07 -1.45 0.30 -1.16 -0.04 -0.27
H16 0.68 0.46 -1.30 -0.57 -2.34 2.17
H17 2.42 -1.38 -1.41 -3.01 0.59 2.37
H18 1.10 -2.66 -0.70 0.85 3.55 1.32
H19 1.03 -0.99 1.31 -0.91 -1.28 3.39
H20 3.57 0.18 1.03 -3.86 1.18 -0.59
H21 1.39 2.20 -0.09 -2.53 1.41 -1.15

## C=C[C@@H](S/C=C/[N+](=O)[O-])c1ccc(F)cc1

Energy above the relaxed shape: 1.96 eV

atom x y z Fx Fy Fz
C1 1.28 -0.78 2.31 4.61 1.22 -1.60
C2 0.28 -0.60 1.50 -3.80 0.28 1.29
C3 0.25 0.10 0.23 3.19 1.86 -2.32
S4 -0.14 -1.05 -1.18 -0.40 0.45 0.07
C5 1.04 -2.26 -0.94 0.81 0.11 1.66
C6 1.27 -3.32 -1.70 -3.85 1.84 -3.74
N7 2.17 -4.31 -1.43 0.43 0.98 1.49
O8 2.21 -5.21 -2.20 0.20 -3.23 -2.72
O9 2.86 -4.22 -0.45 1.38 0.21 1.98
C10 -0.64 1.35 0.09 2.83 0.06 -0.59
C11 -1.94 1.18 0.22 -3.23 -0.08 0.18
C12 -2.81 2.24 0.04 -2.74 2.11 1.24
C13 -2.32 3.51 -0.15 4.41 -0.53 -0.45
F14 -3.03 4.58 -0.23 -2.23 1.54 0.01
C15 -0.88 3.79 -0.29 -4.47 -7.03 0.94
C16 -0.12 2.66 -0.23 1.99 -1.42 1.00
H17 1.29 -1.20 3.26 -0.46 -0.62 1.23
H18 2.34 -0.44 1.92 -1.94 -0.76 0.79
H19 -0.74 -0.78 1.93 0.79 -0.25 -0.59
H20 1.34 0.48 -0.02 -1.80 -0.78 0.56
H21 1.62 -2.23 -0.02 -0.04 0.27 0.05
H22 0.66 -3.43 -2.66 1.27 -0.28 1.53
H23 -2.43 0.25 0.45 0.26 -0.60 0.09
H24 -3.91 2.27 0.35 1.72 -0.68 -0.86
H25 -0.53 4.67 -0.47 1.96 5.26 -0.99
H26 0.99 2.72 -0.25 -0.87 0.09 -0.26

## C/N=C(\CN)Cc1ccc(Cl)cc1

Energy above the relaxed shape: 7.74 eV

atom x y z Fx Fy Fz
C1 -1.83 2.72 -1.11 -5.92 1.79 1.24
N2 -0.65 2.15 -1.28 4.22 -2.20 0.91
C3 -0.56 0.89 -1.13 3.04 -0.74 -3.93
C4 -1.67 -0.09 -1.23 4.89 0.32 8.28
N5 -2.14 -0.16 0.20 1.84 -7.77 -3.44
C6 0.93 0.16 -1.34 0.15 8.81 6.59
C7 1.24 -0.47 0.05 -3.68 -7.29 -18.97
C8 1.29 -1.80 -0.07 0.99 -6.33 5.48
C9 1.54 -2.52 1.31 -0.73 -3.37 -11.55
C10 1.75 -1.77 2.34 0.22 -3.37 1.87
Cl11 1.98 -2.55 3.71 1.14 -2.81 5.35
C12 1.73 -0.52 2.34 -0.40 10.16 -3.44
C13 1.46 0.13 1.02 3.35 10.81 19.04
H14 -1.97 3.56 -1.74 0.06 1.08 -0.99
H15 -1.97 3.20 -0.10 0.27 -0.79 -0.69
H16 -2.78 2.10 -1.32 1.14 0.45 0.50
H17 -2.37 0.08 -1.85 -5.19 1.38 -4.44
H18 -1.22 -1.02 -1.34 0.47 -1.98 -0.84
H19 -1.48 -0.60 0.84 -0.03 -0.07 -0.72
H20 -2.42 0.58 0.61 -2.70 7.28 3.02
H21 1.76 1.17 -1.40 -2.52 -3.11 -0.49
H22 0.89 -0.45 -2.10 0.17 -3.17 -3.91
H23 1.19 -2.42 -0.97 -0.02 0.52 0.40
H24 1.79 -3.65 1.15 -0.82 2.11 1.13
H25 1.98 0.15 3.17 -0.28 -0.59 -0.10
H26 1.35 1.25 1.09 0.35 -1.12 -0.29

## COc1ccc([C@@H](CC=O)COC(C)=O)cc1

Energy above the relaxed shape: 0.42 eV

atom x y z Fx Fy Fz
C1 -1.12 -1.69 -5.26 -0.54 1.01 1.72
O2 -0.55 -0.47 -4.77 0.01 -0.52 0.29
C3 -0.34 -0.41 -3.40 -0.18 0.50 -1.67
C4 -0.64 -1.39 -2.50 -0.91 -2.34 0.01
C5 -0.39 -1.22 -1.14 0.26 -0.10 0.17
C6 0.22 -0.04 -0.71 -0.19 0.37 0.87
C7 0.43 0.18 0.79 1.06 -0.46 -0.19
C8 1.81 0.80 1.12 -1.15 0.01 -2.19
C9 2.36 0.47 2.40 0.09 -1.62 2.42
O10 1.94 -0.37 3.18 0.13 0.63 -0.70
C11 -0.68 1.04 1.32 -1.02 -0.95 1.47
O12 -0.57 1.26 2.77 0.50 0.77 -0.94
C13 -1.01 0.27 3.56 0.98 0.96 0.12
C14 -0.67 0.52 4.98 0.62 1.57 0.44
O15 -1.54 -0.69 3.12 -1.27 -2.05 -0.64
C16 0.51 0.96 -1.66 -0.10 -0.21 0.42
C17 0.22 0.80 -3.00 0.26 -0.33 0.84
H18 -2.09 -1.83 -4.79 -0.05 -0.16 -0.11
H19 -1.26 -1.57 -6.30 0.12 0.06 -1.11
H20 -0.50 -2.52 -5.00 0.49 -0.62 -0.13
H21 -1.08 -2.38 -2.82 0.54 1.41 0.28
H22 -0.63 -2.01 -0.40 0.14 0.65 -0.63
H23 0.39 -0.80 1.30 -0.10 0.40 -0.24
H24 2.55 0.46 0.37 -0.15 0.22 0.24
H25 1.76 1.89 1.03 0.15 0.13 -0.06
H26 3.27 0.98 2.67 0.64 0.52 0.09
H27 -1.64 0.53 1.16 0.15 0.25 -0.18
H28 -0.69 2.02 0.90 0.04 0.72 -0.33
H29 -1.33 -0.01 5.65 -0.06 -0.21 0.05
H30 -0.74 1.62 5.16 0.08 -1.03 0.02
H31 0.38 0.22 5.13 -0.58 0.05 -0.03
H32 0.97 1.88 -1.35 0.09 0.14 0.20
H33 0.48 1.57 -3.69 -0.05 0.21 -0.50

## C=C/C=C(/S)C(=O)C1CC1

Energy above the relaxed shape: 2.11 eV

atom x y z Fx Fy Fz
C1 0.86 0.61 -3.18 2.26 -1.57 -0.28
C2 0.68 0.53 -1.83 -0.17 -1.38 -1.51
C3 -0.19 1.41 -1.20 -2.40 5.03 0.51
C4 -0.63 1.55 0.10 0.93 -2.58 0.02
S5 -1.47 2.91 0.80 -1.91 1.03 -6.26
C6 -0.30 0.40 1.09 0.54 5.99 2.35
O7 0.00 0.81 2.24 -0.53 -1.52 -1.79
C8 -0.28 -0.93 0.67 -1.00 -1.92 1.23
C9 0.76 -1.76 1.26 0.52 -3.10 -0.80
C10 -0.56 -1.92 1.94 -0.15 -3.34 -6.61
H11 1.62 -0.15 -3.64 -1.62 1.52 0.64
H12 0.49 1.42 -3.84 0.07 -0.52 0.68
H13 1.05 -0.31 -1.25 0.43 0.15 -0.41
H14 -0.47 2.35 -1.84 0.59 -1.80 0.99
H15 -1.13 2.77 1.93 1.86 -1.09 5.49
H16 -0.68 -1.15 -0.29 -0.30 -0.36 -0.15
H17 1.28 -2.53 0.60 -1.47 0.62 0.98
H18 1.50 -1.35 1.83 1.48 1.67 1.31
H19 -0.91 -1.68 2.84 -0.34 2.05 3.34
H20 -1.21 -2.79 1.58 1.21 1.13 0.26